**Electron affinities of radicals, computed (isolated molecules, 298.15 K, from a machine-learned potential, ±2 kJ/mol)**

radical: anion; electron affinity (kJ/mol)
C=CC(OC)OC=C[CH]C(C)=O: C=CC(OC)OC=C[CH-]C(C)=O; 152.4
[CH2]C(=O)C[Si](C)(C)C: [CH2-]C(=O)C[Si](C)(C)C; 186.5
[CH2]C(=O)CC=COC(C=C)OC: C=CC(OC)OC=CCC([CH2-])=O; 195.6
CC(=O)[CH][Si](C)(C)C: CC(=O)[CH-][Si](C)(C)C; 212.6
Fc1cc2ccc([S])cc2o1: Fc1cc2ccc([S-])cc2o1; 236.1
CC(=O)[CH]CC(=O)C#N: CC(=O)[CH-]CC(=O)C#N; 251.8
CC(=O)C[CH]C(=O)C#N: CC(=O)C[CH-]C(=O)C#N; 300.3